## Computed conformers (gas phase, atoms numbered as in the SMILES, hydrogens last, ±0.4 kJ/mol)

### C=C/C=C(/C(=O)S(C)(=O)=O)[Si](C)(C)C

conformer	shape	relative energy (kJ/mol)
1	C1-C2-C3-C4 180°; C3-C4-C5-O6 -137°; C4-C5-S7-C8 177°; C3-C4-Si11-C12 -169°	0.00
2	C1-C2-C3-C4 46°; C3-C4-C5-O6 152°; C4-C5-S7-C8 -171°; C3-C4-Si11-C12 139°	14.52

### C=C/C=C(\C(=O)S(C)(=O)=O)[Si](C)(C)C

conformer	shape	relative energy (kJ/mol)
1	C1-C2-C3-C4 178°; C3-C4-C5-O6 -92°; C4-C5-S7-C8 171°; C3-C4-Si11-C12 168°	0.00
2	C1-C2-C3-C4 178°; C3-C4-C5-O6 55°; C4-C5-S7-C8 175°; C3-C4-Si11-C12 -138°	1.27
3	C1-C2-C3-C4 178°; C3-C4-C5-O6 -116°; C4-C5-S7-C8 162°; C3-C4-Si11-C12 -140°	1.71
4	C1-C2-C3-C4 177°; C3-C4-C5-O6 -111°; C4-C5-S7-C8 170°; C3-C4-Si11-C12 -130°	1.89
5	C1-C2-C3-C4 45°; C3-C4-C5-O6 -104°; C4-C5-S7-C8 -176°; C3-C4-Si11-C12 167°	12.54

### C[C@H](C[SiH3])OC(=O)Cc1ccco1

conformer	shape	relative energy (kJ/mol)
1	C1-C2-C3-Si4 -79°; C1-C2-O5-C6 -163°; C2-O5-C6-O7 0°; O5-C6-C8-C9 -44°; C6-C8-C9-C10 118°	0.00
2	C1-C2-C3-Si4 66°; C1-C2-O5-C6 -157°; C2-O5-C6-O7 -2°; O5-C6-C8-C9 -43°; C6-C8-C9-C10 119°	0.07
3	C1-C2-C3-Si4 -170°; C1-C2-O5-C6 -80°; C2-O5-C6-O7 -2°; O5-C6-C8-C9 -71°; C6-C8-C9-C10 -89°	1.24
4	C1-C2-C3-Si4 64°; C1-C2-O5-C6 -81°; C2-O5-C6-O7 -3°; O5-C6-C8-C9 -97°; C6-C8-C9-C10 -106°	2.56
5	C1-C2-C3-Si4 64°; C1-C2-O5-C6 -80°; C2-O5-C6-O7 -3°; O5-C6-C8-C9 -96°; C6-C8-C9-C10 -29°	3.05

### CC(=O)c1[nH]ncc1NS(=O)(=O)c1nnn[nH]1

conformer	shape	relative energy (kJ/mol)
1	C1-C2-C4-N5 9°; C7-C8-N9-S10 -75°; C8-N9-S10-O11 -173°; N9-S10-C13-N14 67°; hydrogen bond N9-H···O3 2.24 Å	0.00
2	C1-C2-C4-N5 7°; C7-C8-N9-S10 -49°; C8-N9-S10-O11 54°; N9-S10-C13-N14 -43°; hydrogen bond N9-H···O3 2.06 Å	0.97
3	C1-C2-C4-N5 179°; C7-C8-N9-S10 88°; C8-N9-S10-O11 51°; N9-S10-C13-N14 -50°	0.99
4	C1-C2-C4-N5 -178°; C7-C8-N9-S10 -60°; C8-N9-S10-O11 52°; N9-S10-C13-N14 -51°	2.69
5	C1-C2-C4-N5 -7°; C7-C8-N9-S10 47°; C8-N9-S10-O11 -45°; N9-S10-C13-N14 -11°; hydrogen bond N9-H···O3 2.04 Å	4.31